Distorted molecules: calculated positions (bohr) and forces (hartree/bohr, ±0.00018); atoms in the order of the SMILES, hydrogens last

## CC/C=N/CBr

Energy above the relaxed shape: 0.2007 hartree

{"atoms": ["C", "C", "C", "N", "C", "Br", "H", "H", "H", "H", "H", "H", "H", "H"],
 "positions": [[-2.356, -0.709, 2.976], [-2.684, -0.806, 0.154], [-0.597, -0.146, -1.535], [1.679, 0.531, -0.443], [3.565, 1.785, -1.791], [6.358, -0.889, -1.117], [-2.064, 1.428, 3.93], [-4.3, -1.195, 3.742], [-0.872, -1.698, 3.331], [-4.433, 0.287, -0.681], [-2.788, -2.8, -0.532], [-0.471, 0.214, -3.043], [4.871, 2.791, -0.89], [3.421, 1.386, -3.617]],
 "forces": [[-0.1134, 0.1242, -0.0024], [-0.0332, -0.0017, -0.0545], [0.105, -0.0123, 0.4132], [-0.0904, 0.0037, 0.0268], [-0.0297, -0.1074, 0.0304], [0.0191, -0.0186, -0.0061], [-0.0021, -0.0545, -0.0356], [0.033, -0.0092, -0.0003], [0.0864, -0.069, 0.0414], [0.0289, -0.0247, 0.0206], [-0.0226, 0.0025, 0.0159], [-0.0069, 0.0758, -0.3927], [0.0253, 0.0756, 0.0315], [0.0006, 0.0158, -0.0882]]}

## COc1ccc(COC(=N)CCN)cc1

Energy above the relaxed shape: 0.0337 hartree

{"atoms": ["C", "O", "C", "C", "C", "C", "C", "O", "C", "N", "C", "C", "N", "C", "C", "H", "H", "H", "H", "H", "H", "H", "H", "H", "H", "H", "H", "H", "H", "H", "H"],
 "positions": [[6.818, -2.763, -6.327], [4.826, -4.337, -5.496], [2.76, -3.171, -4.507], [0.835, -4.769, -3.668], [-1.34, -3.753, -2.638], [-1.652, -1.14, -2.409], [-4.017, -0.083, -1.261], [-3.984, -0.246, 1.457], [-2.844, 1.673, 2.696], [-2.002, 3.286, 1.284], [-2.979, 1.206, 5.504], [-0.914, 2.495, 7.033], [-1.192, 5.247, 6.968], [0.278, 0.425, -3.249], [2.481, -0.564, -4.303], [8.281, -4.021, -7.019], [7.564, -1.625, -4.779], [6.202, -1.519, -7.854], [1.087, -6.786, -3.855], [-2.828, -5.005, -1.997], [-5.648, -1.205, -1.807], [-4.292, 1.877, -1.811], [-1.225, 4.79, 2.852], [-2.893, -0.829, 5.806], [-4.835, 1.816, 6.171], [-0.951, 1.721, 8.951], [0.921, 2.029, 6.218], [0.226, 6.083, 7.937], [-2.824, 5.763, 7.821], [0.074, 2.447, -3.037], [3.942, 0.708, -4.938]],
 "forces": [[-0.0005, -0.0002, -0.0002], [0.001, -0.0002, -0.0003], [-0.0006, 0.0006, 0.0003], [0.0003, 0.0002, -0.0002], [-0.0006, -0.0003, 0.0003], [0.0, 0.0003, -0.0001], [-0.0018, -0.0014, 0.003], [-0.0178, -0.0302, 0.0051], [-0.0349, -0.0656, 0.0088], [0.075, 0.1389, 0.0517], [0.0036, 0.0062, -0.0002], [-0.0002, -0.0011, 0.0006], [-0.0001, -0.0009, -0.002], [0.0003, 0.0001, -0.0003], [0.0004, -0.0004, -0.0003], [0.0001, -0.0001, -0.0001], [0.0001, 0.0001, 0.0001], [0.0, -0.0001, 0.0002], [0.0, -0.0003, 0.0], [0.0004, 0.0005, -0.0001], [-0.0002, -0.001, 0.0003], [-0.0011, -0.0017, -0.0014], [-0.0232, -0.0449, -0.0619], [0.0001, 0.0008, -0.0018], [-0.0003, 0.0002, -0.0004], [0.0003, 0.0001, -0.0002], [0.0, 0.0002, 0.0], [0.0001, 0.0003, -0.0005], [-0.0004, 0.0002, -0.0002], [0.0001, -0.0005, -0.0005], [0.0, -0.0001, 0.0]]}

## O=C(O)c1cccnc1CF

Energy above the relaxed shape: 0.0531 hartree

{"atoms": ["O", "C", "O", "C", "C", "C", "C", "N", "C", "C", "F", "H", "H", "H", "H", "H", "H"],
 "positions": [[-4.197, -1.763, 1.996], [-2.479, -2.42, 0.66], [-2.401, -4.716, -0.447], [-0.184, -0.902, 0.094], [2.08, -1.699, -0.4], [4.251, -0.658, -0.748], [4.034, 1.947, -0.566], [1.845, 3.138, -0.158], [-0.23, 1.749, 0.168], [-2.637, 3.221, 0.513], [-4.332, 2.57, -1.382], [-3.927, -5.572, 0.072], [2.162, -4.142, -0.528], [6.06, -1.522, -1.125], [5.676, 3.148, -0.775], [-2.202, 5.219, 0.334], [-3.532, 2.811, 2.314]],
 "forces": [[0.0033, 0.0017, -0.0019], [0.0032, -0.0099, -0.001], [0.0001, 0.0027, 0.0007], [-0.0674, 0.069, 0.0174], [-0.0011, -0.2377, -0.0114], [0.0706, 0.0786, -0.0097], [0.0144, 0.0156, -0.0016], [0.0011, -0.001, 0.0], [-0.0162, 0.011, 0.0033], [0.0011, 0.0031, -0.0005], [0.0002, -0.0004, -0.0001], [0.0002, 0.0002, -0.0002], [-0.0025, 0.0693, 0.0036], [-0.0058, -0.0051, 0.0006], [-0.0005, 0.0025, 0.0003], [-0.0007, 0.0004, 0.0001], [0.0001, -0.0001, 0.0003]]}

## CSCC(=O)/C=C\c1ccc(C)cc1

Energy above the relaxed shape: 0.2535 hartree

{"atoms": ["C", "S", "C", "C", "O", "C", "C", "C", "C", "C", "C", "C", "C", "C", "H", "H", "H", "H", "H", "H", "H", "H", "H", "H", "H", "H", "H", "H"],
 "positions": [[1.759, -8.299, -2.373], [0.381, -5.686, -3.873], [0.502, -3.661, -0.54], [3.224, -3.09, -0.361], [4.686, -4.328, 0.977], [4.275, -1.117, -1.998], [3.269, 1.502, -2.025], [1.235, 2.217, -0.719], [0.742, 1.451, 1.928], [-1.503, 2.909, 3.324], [-3.119, 4.757, 2.242], [-5.157, 5.502, 3.808], [-2.703, 5.277, -0.207], [-0.656, 4.467, -1.675], [3.643, -8.329, -1.698], [1.664, -9.702, -3.661], [0.685, -9.185, -0.992], [-0.633, -1.968, -1.034], [-0.008, -4.876, 0.98], [6.004, -0.996, -3.012], [4.272, 3.029, -3.128], [1.999, 0.804, 2.777], [-1.623, 2.186, 5.274], [-4.776, 7.21, 4.252], [-5.701, 3.95, 4.891], [-6.513, 5.525, 2.441], [-4.02, 6.435, -1.41], [-0.183, 4.904, -3.92]],
 "forces": [[0.0051, 0.0047, 0.0052], [0.0033, 0.0336, 0.054], [-0.004, 0.0056, -0.0602], [0.0337, -0.0124, 0.0011], [-0.0177, 0.0066, -0.0087], [-0.0338, 0.1174, -0.0041], [0.0916, -0.0867, -0.0522], [-0.1369, 0.0907, 0.0977], [-0.2534, 0.1977, -0.1695], [0.0696, -0.047, -0.0337], [0.0814, -0.0976, 0.0406], [-0.0247, -0.0771, -0.0453], [0.0124, 0.0326, -0.1039], [0.0616, -0.0692, -0.0251], [0.0214, 0.0188, 0.0032], [0.0044, -0.0473, -0.0553], [-0.0292, -0.0003, 0.0363], [0.0034, -0.019, 0.012], [-0.0154, -0.0071, 0.0066], [0.0163, -0.0254, -0.001], [-0.0095, -0.0261, 0.0071], [0.195, -0.12, 0.144], [-0.0083, 0.0136, -0.0086], [0.01, 0.1153, 0.0616], [-0.0032, -0.0067, 0.0408], [-0.0579, 0.0141, -0.0314], [0.0093, -0.005, 0.0232], [-0.0244, -0.0039, 0.0655]]}

## C/C=C(/O)CCN

Energy above the relaxed shape: 0.0355 hartree

{"atoms": ["C", "C", "C", "O", "C", "C", "N", "H", "H", "H", "H", "H", "H", "H", "H", "H", "H", "H"],
 "positions": [[0.987, -3.89, -3.272], [1.624, -1.176, -3.085], [0.496, 0.551, -1.501], [1.393, 3.071, -1.602], [-1.42, -0.089, 0.578], [-0.495, 0.786, 3.227], [-0.823, 3.496, 3.267], [0.304, -4.331, -5.268], [-0.333, -4.515, -1.956], [2.792, -4.969, -3.18], [2.743, -0.406, -4.415], [0.624, 3.839, -0.029], [-1.567, -2.173, 0.724], [-3.142, 0.681, 0.034], [1.311, 0.409, 3.527], [-1.726, -0.008, 4.698], [-0.036, 4.469, 4.834], [-2.578, 4.234, 3.291]],
 "forces": [[0.0345, -0.0042, -0.0569], [-0.0656, 0.0151, 0.0624], [0.03, -0.0123, -0.0087], [-0.0333, -0.0174, 0.0296], [0.0609, -0.0296, 0.0081], [-0.1148, 0.0249, -0.0187], [0.0277, 0.0602, 0.0273], [0.0022, 0.0047, 0.0253], [-0.02, -0.0135, 0.0218], [-0.0139, 0.001, 0.0065], [0.0435, 0.0228, -0.0426], [0.0148, -0.0055, -0.0225], [-0.0037, 0.0119, -0.0072], [-0.0361, 0.0149, -0.0002], [0.08, -0.0215, 0.0115], [0.0078, -0.0108, -0.0032], [-0.0039, -0.0254, -0.0261], [-0.0101, -0.0153, -0.0065]]}

## C=C[C@@H](O/C=C/c1cccs1)C(C)(C)C

Energy above the relaxed shape: 0.2514 hartree

{"atoms": ["C", "C", "C", "O", "C", "C", "C", "C", "C", "C", "S", "C", "C", "C", "C", "H", "H", "H", "H", "H", "H", "H", "H", "H", "H", "H", "H", "H", "H", "H", "H", "H", "H"],
 "positions": [[-4.673, -2.105, -0.882], [-2.196, -2.914, 0.12], [-0.484, -1.279, 1.436], [-0.869, 1.309, 1.439], [-0.454, 2.593, -0.748], [0.131, 1.684, -2.65], [1.122, 3.25, -5.176], [2.243, 2.552, -7.477], [3.13, 4.396, -8.902], [2.155, 6.909, -8.174], [1.037, 6.495, -4.918], [-0.284, -2.219, 4.185], [2.389, -0.605, 5.587], [-2.348, -1.563, 5.92], [0.722, -4.94, 4.512], [-5.932, -3.598, -1.672], [-5.019, -0.057, -0.379], [-1.752, -4.926, -0.122], [1.401, -1.528, 0.821], [-0.627, 4.631, -0.236], [0.672, -0.393, -2.956], [2.823, 0.431, -7.406], [3.677, 4.208, -10.843], [2.344, 8.532, -8.936], [3.81, -1.079, 4.317], [2.54, -1.141, 7.456], [1.861, 1.373, 5.214], [-4.191, -2.614, 5.245], [-2.319, -1.986, 7.647], [-2.979, 0.536, 5.609], [2.164, -5.592, 3.225], [-1.107, -6.252, 3.881], [1.117, -5.47, 6.259]],
 "forces": [[0.0911, -0.0169, 0.0518], [-0.1248, 0.0001, -0.0681], [0.0247, -0.0111, 0.0421], [-0.0265, 0.009, 0.0169], [-0.0802, 0.1457, 0.2751], [0.1401, -0.1336, -0.3524], [-0.0176, 0.0013, 0.0451], [-0.0093, -0.1179, 0.1003], [-0.0306, 0.1241, -0.0518], [0.0105, -0.1798, 0.0956], [0.0005, 0.0065, -0.051], [0.0983, 0.0201, 0.0572], [-0.0854, 0.0156, -0.0708], [-0.0981, 0.0524, -0.1682], [-0.1022, -0.0137, -0.1109], [0.0085, 0.025, 0.0064], [-0.0108, -0.0293, -0.0174], [0.0042, 0.0118, 0.0031], [0.0251, -0.0103, -0.0172], [-0.0009, -0.0169, -0.0141], [-0.0187, 0.0335, 0.0077], [-0.0125, 0.0391, -0.0192], [0.0123, -0.005, -0.0035], [0.0149, 0.1119, -0.0514], [0.0349, -0.011, -0.0114], [0.0062, -0.0102, 0.0356], [0.0072, -0.0049, 0.0133], [0.0285, 0.0152, 0.0077], [0.0219, -0.032, 0.1428], [0.0172, -0.0364, 0.011], [0.0084, 0.0088, -0.0044], [0.0442, 0.0233, 0.0182], [0.0187, -0.0146, 0.0818]]}